Relaxed molecules, calculated positions (Å). Atoms in no particular order

16
C6H5FN2O2
H -3.191 0.447 2.306
H -2.926 1.745 0.153
N -1.248 0.709 -0.441
H 2.340 -0.056 -2.812
C -2.396 0.254 1.604
C -1.449 -0.735 1.823
H 3.648 0.349 -1.671
C 2.745 -0.230 -1.818
F -1.524 -1.470 2.920
N -0.463 -1.011 1.008
C -0.425 -0.254 -0.083
C -2.239 0.956 0.425
C 1.732 0.164 -0.793
O 1.857 0.979 0.073
O 0.578 -0.556 -0.968
H 2.957 -1.293 -1.726

Bonds of each atom but hydrogen, with their lengths:
N3: C11 1.316, C12 1.339
C5: H1 1.078, C6 1.387, C12 1.381
C6: C5 1.387, F9 1.323, N10 1.309
C8: H4 1.087, H7 1.083, C13 1.494, H16 1.088
F9: C6 1.323
N10: C6 1.309, C11 1.328
C11: N3 1.316, N10 1.328, O15 1.371
C12: H2 1.081, N3 1.339, C5 1.381
C13: C8 1.494, O14 1.196, O15 1.371
O14: C13 1.196
O15: C11 1.371, C13 1.371

Double bond: C13=O14
Aromatic bonds: N3:C11, N3:C12, C5:C6, C5:C12, C6:N10, N10:C11

SMILES: CC(=O)Oc1nccc(F)n1

Atoms in the order of the SMILES: C8, C13, O14, O15, C11, N3, C12, C5, C6, F9, N10


24
C8H14O2
H 0.757 -0.927 3.624
C 0.543 0.086 3.268
H 1.407 -0.029 1.541
H -1.218 -1.845 1.818
H 0.629 0.765 4.114
C -0.604 0.786 -0.316
H -1.577 -0.111 3.479
C -0.448 0.015 -2.724
H -0.520 1.613 0.376
H -0.691 0.500 -3.669
C 0.897 -0.690 -2.878
C -0.887 -0.528 0.241
C -1.024 -0.812 1.550
H -1.076 1.170 2.382
H 2.077 0.783 -2.436
O 1.948 0.206 -3.191
H 0.855 -1.399 -3.702
H -0.207 2.059 -1.913
H -0.996 -1.345 -0.461
H -1.215 -0.739 -2.539
H 1.126 -1.247 -1.964
C -0.869 0.145 2.689
C -0.423 1.038 -1.625
O 1.519 0.504 2.332

Bonds of each atom but hydrogen, with their lengths:
C2: H1 1.095, H5 1.088, C22 1.527, O24 1.415
C6: H9 1.082, C12 1.455, C23 1.345
C8: H10 1.090, C11 1.526, H20 1.091, C23 1.502
C11: C8 1.526, O16 1.416, H17 1.088, H21 1.095
C12: C6 1.455, C13 1.346, H19 1.083
C13: H4 1.085, C12 1.346, C22 1.496
O16: C11 1.416, H15 0.959
C22: C2 1.527, H7 1.091, C13 1.496, H14 1.090
C23: C6 1.345, C8 1.502, H18 1.083
O24: C2 1.415, H3 0.960

Double bonds: C6=C23, C12=C13

SMILES: OCC/C=C\C=C/CCO

Atoms in the order of the SMILES: O16, C11, C8, C23, C6, C12, C13, C22, C2, O24


27
C8H16N2O
H -2.099 -1.201 -3.032
O 1.640 0.373 -0.266
H -2.476 -1.768 -1.393
N 2.407 2.791 1.417
N 0.480 1.254 1.444
H 2.636 2.538 0.466
H -0.699 2.666 2.424
C -0.750 1.622 2.112
H 1.811 3.608 1.391
C 1.743 1.679 2.048
H 2.422 0.831 2.028
H -0.216 -2.618 -0.145
H -1.343 -0.427 0.420
C 0.556 0.571 0.270
C -0.471 -0.907 -1.474
C 0.109 -2.296 -1.136
H -0.286 -2.928 -3.194
H -1.599 1.518 1.447
H 1.526 1.931 3.085
C -1.677 -1.623 -2.121
H -0.925 1.009 2.998
H -1.270 -3.851 -2.045
H 1.185 -2.425 -1.219
C -0.735 0.062 -0.346
H 0.147 -0.433 -2.236
H -1.315 0.917 -0.706
C -0.800 -2.889 -2.235

Bonds of each atom but hydrogen, with their lengths:
O2: C14 1.225
N4: H6 1.010, H9 1.012, C10 1.441
N5: C8 1.447, C10 1.463, C14 1.360
C8: N5 1.447, H7 1.091, H18 1.083, H21 1.092
C10: N4 1.441, N5 1.463, H11 1.087, H19 1.089
C14: O2 1.225, N5 1.360, C24 1.518
C15: C16 1.543, C20 1.545, C24 1.510, H25 1.090
C16: H12 1.092, C15 1.543, H23 1.087, C27 1.545
C20: H1 1.089, H3 1.091, C15 1.545, C27 1.544
C24: H13 1.093, C14 1.518, C15 1.510, H26 1.094
C27: C16 1.545, H17 1.089, C20 1.544, H22 1.087

Double bond: O2=C14

SMILES: CN(CN)C(=O)CC1CCC1

Atoms in the order of the SMILES: C8, N5, C10, N4, C14, O2, C24, C15, C20, C27, C16